Conformers (computed, gas phase, atoms numbered as in the SMILES, hydrogens last, from a machine-learned potential, ±0.4 kJ/mol)

**O/N=C/[C@@H]1C[C@@H](C(F)(F)F)[C@H](B(O)O)C1**

conformer: shape | ΔE (kJ/mol)
- 1: H16-O1-N2-C3 -180°; N2-C3-C4-C5 0°; C5-C6-C7-F8 55°; C6-C11-B12-O13 122°; C11-B12-O13-H23 -4° | 0.00
- 2: H16-O1-N2-C3 -179°; N2-C3-C4-C5 -122°; C5-C6-C7-F8 55°; C6-C11-B12-O13 158°; C11-B12-O13-H23 178° | 7.82
- 3: H16-O1-N2-C3 179°; N2-C3-C4-C5 -2°; C5-C6-C7-F8 175°; C6-C11-B12-O13 162°; C11-B12-O13-H23 178° | 9.70
- 4: H16-O1-N2-C3 179°; N2-C3-C4-C5 -1°; C5-C6-C7-F8 175°; C6-C11-B12-O13 169°; C11-B12-O13-H23 178° | 9.83

**O/N=C/[C@@H]1C[C@H](B(O)O)[C@H](C(F)(F)F)C1**

- 1: H16-O1-N2-C3 -180°; N2-C3-C4-C5 119°; C5-C6-B7-O8 132°; C6-B7-O8-H22 -180°; C6-B7-O9-H23 -9° | 0.00
- 2: H16-O1-N2-C3 180°; N2-C3-C4-C5 -121°; C5-C6-B7-O8 -26°; C6-B7-O8-H22 -179°; C6-B7-O9-H23 178° | 8.72
- 3: H16-O1-N2-C3 -180°; N2-C3-C4-C5 -122°; C5-C6-B7-O8 138°; C6-B7-O8-H22 179°; C6-B7-O9-H23 180° | 10.89

**O/N=C/[C@H]1C[C@@H](C(F)(F)F)[C@H](B(O)O)C1**

- 1: H16-O1-N2-C3 179°; N2-C3-C4-C5 122°; C5-C6-C7-F8 58°; C6-C11-B12-O13 142°; C11-B12-O13-H23 -5° | 0.00
- 2: H16-O1-N2-C3 179°; N2-C3-C4-C5 123°; C5-C6-C7-F8 -60°; C6-C11-B12-O13 157°; C11-B12-O13-H23 176° | 10.04
- 3: H16-O1-N2-C3 179°; N2-C3-C4-C5 122°; C5-C6-C7-F8 59°; C6-C11-B12-O13 -22°; C11-B12-O13-H23 -178° | 10.14
- 4: H16-O1-N2-C3 180°; N2-C3-C4-C5 123°; C5-C6-C7-F8 178°; C6-C11-B12-O13 152°; C11-B12-O13-H23 176° | 10.14
- 5: H16-O1-N2-C3 180°; N2-C3-C4-C5 123°; C5-C6-C7-F8 -63°; C6-C11-B12-O13 46°; C11-B12-O13-H23 3° | 12.20

**CP(C)c1cccc(C(=O)Nc2cccc(B(O)O)c2)c1**

- 1: C1-P2-C4-C5 11°; C7-C8-C9-O10 -155°; C8-C9-N11-C12 -180°; C9-N11-C12-C13 4°; C15-C16-B17-O18 0° | 0.00
- 2: C1-P2-C4-C5 47°; C7-C8-C9-O10 152°; C8-C9-N11-C12 180°; C9-N11-C12-C13 165°; C15-C16-B17-O18 168° | 7.89
- 3: C1-P2-C4-C5 52°; C7-C8-C9-O10 -21°; C8-C9-N11-C12 -178°; C9-N11-C12-C13 165°; C15-C16-B17-O18 -156° | 9.37
- 4: C1-P2-C4-C5 6°; C7-C8-C9-O10 -23°; C8-C9-N11-C12 180°; C9-N11-C12-C13 169°; C15-C16-B17-O18 27° | 10.19
- 5: C1-P2-C4-C5 128°; C7-C8-C9-O10 24°; C8-C9-N11-C12 -177°; C9-N11-C12-C13 3°; C15-C16-B17-O18 32° | 12.97

**N#C[C@@H]1CC[C@@H](CN)C1**

- 1: C5-C6-C7-N8 64°; C6-C7-N8-H18 161° | 0.00
- 2: C5-C6-C7-N8 178°; C6-C7-N8-H18 65° | 1.67
- 3: C5-C6-C7-N8 -61°; C6-C7-N8-H18 -66° | 2.42
- 4: C5-C6-C7-N8 -65°; C6-C7-N8-H18 -174° | 2.82
- 5: C5-C6-C7-N8 -180°; C6-C7-N8-H18 58° | 3.19

**N#C[C@@H]1CC[C@H](CN)C1**

- 1: C5-C6-C7-N8 65°; C6-C7-N8-H18 -69° | 0.00
- 2: C5-C6-C7-N8 179°; C6-C7-N8-H18 69° | 0.27
- 3: C5-C6-C7-N8 -62°; C6-C7-N8-H18 -58° | 0.38
- 4: C5-C6-C7-N8 63°; C6-C7-N8-H18 -175° | 1.09
- 5: C5-C6-C7-N8 64°; C6-C7-N8-H18 59° | 1.85